Geometry, computed (isolated molecules, Å, at the energy minimum)

CC(C)(C)[C@H]1CC[C@H](Br)[C@H](N)C1, C10H20BrN

32
C10H20BrN
H -2.1787 -0.0433 2.9951
H 1.8719 -0.6898 0.3999
H 0.9544 1.6993 1.9291
C -0.5052 0.1036 1.6345
H 1.3464 -0.7422 2.4362
H -0.3435 1.6644 3.1155
H 1.6020 0.9771 -0.0741
H -0.0200 -0.7990 3.5390
H -0.6594 2.2760 1.4966
H 1.7828 -2.4074 -1.2961
H 0.0571 -1.9238 2.1810
H -1.3561 0.9953 -2.9429
H -2.1035 0.6226 -0.6133
H -0.5207 -1.2033 -0.0519
H -2.6112 0.6597 1.4430
Br 1.0316 0.0544 -4.4761
C -0.2233 -0.1662 0.1347
H 2.5942 -0.2005 -1.9074
H -0.7717 1.7645 -0.6680
C -1.9948 -0.0999 1.9213
H -2.3278 -1.0795 1.5735
H -1.1110 -0.6846 -2.4650
H 1.0187 1.4911 -2.4841
C -0.1128 1.5191 2.0590
C 0.2701 -0.8993 2.4923
C -1.0375 0.7131 -0.8180
N 1.2156 -1.8312 -1.9038
C 1.5427 -0.4252 -1.6926
H 1.4346 -2.0964 -2.8560
C 0.6870 0.4592 -2.5855
C 1.2585 -0.0484 -0.2350
C -0.7903 0.3403 -2.2811

Rotational constants (GHz): 1.735, 0.294, 0.278

CC(C)(C)[C@H]1CC[C@@H](Br)[C@@H](N)C1, C10H20BrN

32
C10H20BrN
H 1.7015 0.9233 3.8232
H 1.4408 -0.8565 -1.0110
H 2.0454 -2.6457 0.5896
H 0.2180 -2.1155 -0.9887
H -2.8623 1.5713 -1.6675
C -2.2549 1.2611 -0.8163
Br 3.4733 -0.0630 0.9374
H -2.4389 -0.4140 -2.8510
H 0.5864 0.4430 -2.6051
C -0.4020 -0.2601 -0.0500
H -2.4269 -1.4349 -1.4113
H 0.0611 -0.3006 2.6524
H 0.2505 1.9351 -1.7210
C 0.6559 -1.3093 -0.4018
H -0.7727 1.4598 -3.0716
C -1.8026 -0.8218 -2.0646
C 0.2239 0.8147 0.8440
C -0.2083 1.0808 -2.2182
C 1.2850 -1.9100 0.8496
H -1.0676 -1.4691 -2.5411
H 2.2682 -1.2992 2.6796
H 0.9978 1.3571 0.2938
C -1.1444 0.3166 -1.2816
C 0.8490 0.2289 2.1027
H -1.1722 -0.7676 0.5485
N 1.3191 1.3002 2.9645
H -1.8586 2.1619 -0.3505
H 2.0778 1.7912 2.5054
H -0.5176 1.5439 1.1643
H -2.9117 0.7663 -0.0980
C 1.8733 -0.8554 1.7681
H 0.5135 -2.4325 1.4260

Rotational constants (GHz): 1.167, 0.387, 0.359